## Bond lengths and angles, computed (gas phase, atoms numbered as in the SMILES, hydrogens last)

### O=C(Oc1ncc(C#C/C=N/O)s1)c1ccc2cnncc2c1

{"bond": "O1=C2", "length_angstrom": 1.195}
{"bond": "C2-O3", "length_angstrom": 1.376}
{"bond": "O3-C4", "length_angstrom": 1.366}
{"bond": "C4:N5", "length_angstrom": 1.289}
{"bond": "N5:C6", "length_angstrom": 1.369}
{"bond": "C6:C7", "length_angstrom": 1.371}
{"bond": "C7-C8", "length_angstrom": 1.409}
{"bond": "C8#C9", "length_angstrom": 1.211}
{"bond": "C9-C10", "length_angstrom": 1.418}
{"bond": "C10=N11", "length_angstrom": 1.283}
{"bond": "N11-O12", "length_angstrom": 1.391}
{"bond": "C7:S13", "length_angstrom": 1.731}
{"bond": "C2-C14", "length_angstrom": 1.483}
{"bond": "C14:C15", "length_angstrom": 1.415}
{"bond": "C15:C16", "length_angstrom": 1.371}
{"bond": "C16:C17", "length_angstrom": 1.412}
{"bond": "C17:C18", "length_angstrom": 1.421}
{"bond": "C18:N19", "length_angstrom": 1.308}
{"bond": "N19:N20", "length_angstrom": 1.369}
{"bond": "N20:C21", "length_angstrom": 1.307}
{"bond": "C21:C22", "length_angstrom": 1.421}
{"bond": "C22:C23", "length_angstrom": 1.409}
{"bond": "S13:C4", "length_angstrom": 1.719}
{"bond": "C23:C14", "length_angstrom": 1.377}
{"bond": "C22:C17", "length_angstrom": 1.402}

{"angle": "O1-C2-O3", "value_degrees": 123.0}
{"angle": "O1-C2-C14", "value_degrees": 125.6}
{"angle": "O3-C2-C14", "value_degrees": 111.5}
{"angle": "C2-O3-C4", "value_degrees": 115.3}
{"angle": "O3-C4-N5", "value_degrees": 123.0}
{"angle": "O3-C4-S13", "value_degrees": 119.8}
{"angle": "N5-C4-S13", "value_degrees": 117.1}
{"angle": "C4-N5-C6", "value_degrees": 109.3}
{"angle": "N5-C6-C7", "value_degrees": 116.1}
{"angle": "C6-C7-C8", "value_degrees": 128.7}
{"angle": "C6-C7-S13", "value_degrees": 109.3}
{"angle": "C8-C7-S13", "value_degrees": 122.0}
{"angle": "C7-C8-C9", "value_degrees": 177.8}
{"angle": "C8-C9-C10", "value_degrees": 176.6}

### C=CCCC(=O)[C@@H](O)Cc1ccccc1

{"bond": "C1=C2", "length_angstrom": 1.332}
{"bond": "C2-C3", "length_angstrom": 1.496}
{"bond": "C3-C4", "length_angstrom": 1.523}
{"bond": "C4-C5", "length_angstrom": 1.503}
{"bond": "C5=O6", "length_angstrom": 1.214}
{"bond": "C5-C7", "length_angstrom": 1.525}
{"bond": "C7-O8", "length_angstrom": 1.405}
{"bond": "C7-C9", "length_angstrom": 1.542}
{"bond": "C9-C10", "length_angstrom": 1.502}
{"bond": "C10:C11", "length_angstrom": 1.395}
{"bond": "C11:C12", "length_angstrom": 1.391}
{"bond": "C12:C13", "length_angstrom": 1.391}
{"bond": "C13:C14", "length_angstrom": 1.392}
{"bond": "C14:C15", "length_angstrom": 1.390}
{"bond": "C15:C10", "length_angstrom": 1.396}

{"angle": "C1-C2-C3", "value_degrees": 124.5}
{"angle": "C2-C3-C4", "value_degrees": 111.2}
{"angle": "C3-C4-C5", "value_degrees": 113.6}
{"angle": "C4-C5-O6", "value_degrees": 123.0}
{"angle": "C4-C5-C7", "value_degrees": 118.6}
{"angle": "O6-C5-C7", "value_degrees": 118.4}
{"angle": "C5-C7-O8", "value_degrees": 109.6}
{"angle": "C5-C7-C9", "value_degrees": 109.8}
{"angle": "O8-C7-C9", "value_degrees": 109.9}
{"angle": "C7-C9-C10", "value_degrees": 113.6}
{"angle": "C9-C10-C11", "value_degrees": 120.7}
{"angle": "C9-C10-C15", "value_degrees": 120.5}
{"angle": "C11-C10-C15", "value_degrees": 118.7}
{"angle": "C10-C11-C12", "value_degrees": 120.8}